Conformers (calculated, gas phase, atoms numbered as in the SMILES, hydrogens last, machine-learned potential, ±0.4 kJ/mol)

CN[C@]1(/C=N/O)Oc2[nH]nnc2[C@@H]1P(C)C:

conformer	shape	energy above the lowest (kJ/mol)
1	C1-N2-C3-C4 163°; N2-C3-C4-N5 0°; C4-N5-O6-H22 -179°; C12-C13-P14-C15 171°	0.0
2	C1-N2-C3-C4 60°; N2-C3-C4-N5 -135°; C4-N5-O6-H22 180°; C12-C13-P14-C15 60°	0.7
3	C1-N2-C3-C4 33°; N2-C3-C4-N5 117°; C4-N5-O6-H22 -178°; C12-C13-P14-C15 65°	8.9
4	C1-N2-C3-C4 -57°; N2-C3-C4-N5 128°; C4-N5-O6-H22 -179°; C12-C13-P14-C15 66°	10.9
5	C1-N2-C3-C4 44°; N2-C3-C4-N5 -127°; C4-N5-O6-H22 179°; C12-C13-P14-C15 64°	12.9

CN[C@]1(/C=N\O)Oc2[nH]nnc2[C@H]1P(C)C:

conformer	shape	energy above the lowest (kJ/mol)
1	C1-N2-C3-C4 53°; N2-C3-C4-N5 65°; C4-N5-O6-H22 173°; C12-C13-P14-C15 -63°	0.0
2	C1-N2-C3-C4 174°; N2-C3-C4-N5 -59°; C4-N5-O6-H22 -180°; C12-C13-P14-C15 -62°; hydrogen bond N2-H···O6 2.12 Å	0.7
3	C1-N2-C3-C4 171°; N2-C3-C4-N5 63°; C4-N5-O6-H22 172°; C12-C13-P14-C15 -63°	4.3
4	C1-N2-C3-C4 168°; N2-C3-C4-N5 -52°; C4-N5-O6-H22 -179°; C12-C13-P14-C15 -170°; hydrogen bond N2-H···O6 2.03 Å	4.3

CN[C@]1(/C=N\O)Oc2[nH]nnc2[C@@H]1P(C)C:

conformer	shape	energy above the lowest (kJ/mol)
1	C1-N2-C3-C4 65°; N2-C3-C4-N5 -177°; C4-N5-O6-H22 -179°; C12-C13-P14-C15 67°	0.0
2	C1-N2-C3-C4 58°; N2-C3-C4-N5 48°; C4-N5-O6-H22 -14°; C12-C13-P14-C15 61°; hydrogen bond O6-H···N2 1.89 Å	2.3
3	C1-N2-C3-C4 60°; N2-C3-C4-N5 48°; C4-N5-O6-H22 -14°; C12-C13-P14-C15 70°; hydrogen bond O6-H···N2 1.89 Å	5.0
4	C1-N2-C3-C4 52°; N2-C3-C4-N5 65°; C4-N5-O6-H22 178°; C12-C13-P14-C15 -32°	6.5